Isomers (calculated, isolated molecules, 298.15 K)

C11H20N2OS (±1 kJ/mol):

isomer	enthalpy above the lowest of these (kJ/mol)
C1CNC[C@H](CN[C@H]2C[C@@H]3CO[C@@H]3S2)C1	10
C1CNC[C@H](CN[C@H]2C[C@H]3CO[C@H]3S2)C1	0
C1CNC[C@H](CN[C@H]2C[C@@H]3CO[C@H]3S2)C1	118

C2H4BrNSi (±1 kJ/mol):

isomer	enthalpy above the lowest of these (kJ/mol)
N#CC[SiH2]Br	0
N#C[SiH2]CBr	103

C10H12F2N4O2S2 (±4 kJ/mol):

isomer	enthalpy above the lowest of these (kJ/mol)
O=S(=O)(NC#C[C@H]1CCCC[C@H]1C(F)F)c1nnsn1	26
O=S(=O)(N[C@H]1CCN[C@@H](C#CC(F)F)N1)c1nccs1	0

C8H12F2N4O3 (±1.1 kJ/mol):

isomer	enthalpy above the lowest of these (kJ/mol)
N#C[C@H]1C[C@]([C@@H](F)[C@H](N)O)([N+](=O)[O-])NC[C@H]1F	0
N#C[C@H]1C[C@]([C@H](F)[C@@H](N)O)([N+](=O)[O-])NC[C@H]1F	6
N#C[C@H]1C[C@]([C@@H](F)[C@@H](N)O)([N+](=O)[O-])NC[C@H]1F	7
N#C[C@H]1C[C@]([C@@H](F)[C@H](N)O)([N+](=O)[O-])NC[C@@H]1F	5

C2H2N4O3 (±1.7 kJ/mol):

isomer	enthalpy above the lowest of these (kJ/mol)
NC(=O)Oc1nnon1	92
O=C(O)Nc1nnno1	0
O=[N+]([O-])c1n[nH]nc1O	246
O/N=C\Oc1nnon1	350
O=[N+]([O-])Cc1nnno1	366
N#CNC(=O)N[N+](=O)[O-]	210
[N-]=[N+]=NC(=O)C[N+](=O)[O-]	296

C10H8F5NO (±3 kJ/mol):

isomer	enthalpy above the lowest of these (kJ/mol)
O/N=C(\CC(F)F)c1ccc(C(F)(F)F)cc1	0
O=N[C@H](CC(F)F)c1ccc(C(F)(F)F)cc1	81

C15H10N6O (±1.3 kJ/mol):

isomer	enthalpy above the lowest of these (kJ/mol)
Nc1c(/C=C/c2cc3nnoc3nn2)ccc2cnccc12	0
Nc1c(/C=C\c2cc3nnoc3nn2)ccc2cnccc12	4

C3H7O2PS (±1.4 kJ/mol):

isomer	enthalpy above the lowest of these (kJ/mol)
O=C(O)CC[P@H]S	0
CS(=O)(=O)/C=C/P	209
CS[P@H]CC(=O)O	11